Acidities, calculated (isolated molecules, 298.15 K, from a machine-learned potential, ±1.8 kJ/mol)

**CC(F)S(C)(=O)=O**

ion formed            atom  deprotonation enthalpy (kJ/mol)
[CH2-]S(=O)(=O)C(C)F  C     1511.4
C[C-](F)S(C)(=O)=O    C     1547.6

**CC(F)S(C)=O**

ion formed        atom  deprotonation enthalpy (kJ/mol)
[CH2-]S(=O)C(C)F  C     1546.8
C[C-](F)S(C)=O    C     1572.5